## Reaction enthalpies from bond strengths (calculated, isolated molecules, 298.15 K, bond dissociation enthalpies in kJ/mol, ±2 kJ/mol)

CC(CO)CCC(N)=O + ClCl → NC(=O)CCCl + CC(Cl)CO; broken C-C in CC(CO)CCC(N)=O 381, Cl-Cl in ClCl 242; formed C-Cl in NC(=O)CCCl 354, C-Cl in CC(Cl)CO 363; ΔH 623 - 717 = -94 kJ/mol

CCCC=NCOC + OO → O + COCN=CCC(C)O; broken H-C in CCCC=NCOC 414, O-O in OO 210; formed H-O in O 496, C-O in COCN=CCC(C)O 416; ΔH 624 - 912 = -288 kJ/mol

N#Cc1ccnnn1 + CCl → CC#N + Clc1ccnnn1; broken C-C in N#Cc1ccnnn1 510, C-Cl in CCl 350; formed C-C in CC#N 512, C-Cl in Clc1ccnnn1 381; ΔH 860 - 893 = -33 kJ/mol